Bond dissociation enthalpies, computed (isolated molecules, 298.15 K, some bonds left out, ±2 kJ/mol):

C#CCC1CCC(C=O)CC1:

| bond | radicals formed | bond dissociation enthalpy (kJ/mol) |
| --- | --- | --- |
| C-C | [C]#C + [CH2]C1CCC(C=O)CC1 | 526 |
| C-C | C#C[CH2] + O=CC1CC[CH]CC1 | 329 |
| C-C | C#CCC1CC[CH]CC1 + [CH]=O (formyl radical) | 347 |
| C-H | [C]#CCC1CCC(C=O)CC1 + [H] (hydrogen atom) | 557 |
| C-H | C#C[CH]C1CCC(C=O)CC1 + [H] (hydrogen atom) | 375 |
| C-H | C#CC[C]1CCC(C=O)CC1 + [H] (hydrogen atom) | 412 |
| C-H | C#CCC1[CH]CC(C=O)CC1 + [H] (hydrogen atom) | 418 |
| C-H | C#CCC1C[CH]C(C=O)CC1 + [H] (hydrogen atom) | 416 |
| C-H | C#CCC1CC[C](C=O)CC1 + [H] (hydrogen atom) | 364 |
| C-H | C#CCC1CCC([C]=O)CC1 + [H] (hydrogen atom) | 373 |

CC(=O)Nc1cccc(S(=O)(=O)NCC(N)=O)c1:

| bond | radicals formed | bond dissociation enthalpy (kJ/mol) |
| --- | --- | --- |
| C-C | [CH3] (methyl radical) + NC(=O)CNS(=O)(=O)c1cccc(N[C]=O)c1 | 372 |
| C-N | C[C]=O (acetyl radical) + [NH]c1cccc(S(=O)(=O)NCC(N)=O)c1 | 350 |
| C-N | CC([NH])=O + NC(=O)CNS(=O)(=O)c1c[c]ccc1 | 462 |
| C-S | CC(=O)Nc1c[c]ccc1 + NC(=O)CN[S](=O)=O | 359 |
| N-S | CC(=O)Nc1cccc([S](=O)=O)c1 + [NH]CC(N)=O | 306 |
| C-N | CC(=O)Nc1cccc(S([NH])(=O)=O)c1 + [CH2]C(N)=O | 364 |
| C-C | [CH2]NS(=O)(=O)c1cccc(NC(C)=O)c1 + N[C]=O | 349 |
| C-N | CC(=O)Nc1cccc(S(=O)(=O)NC[C]=O)c1 + [NH2] (amino radical) | 421 |
| C-H | [CH2]C(=O)Nc1cccc(S(=O)(=O)NCC(N)=O)c1 + [H] (hydrogen atom) | 410 |
| N-H | CC(=O)[N]c1cccc(S(=O)(=O)NCC(N)=O)c1 + [H] (hydrogen atom) | 409 |
| C-H | CC(=O)Nc1[c]ccc(S(=O)(=O)NCC(N)=O)c1 + [H] (hydrogen atom) | 474 |
| C-H | CC(=O)Nc1c[c]cc(S(=O)(=O)NCC(N)=O)c1 + [H] (hydrogen atom) | 473 |
| C-H | CC(=O)Nc1cc[c]c(S(=O)(=O)NCC(N)=O)c1 + [H] (hydrogen atom) | 480 |
| N-H | CC(=O)Nc1cccc(S(=O)(=O)[N]CC(N)=O)c1 + [H] (hydrogen atom) | 428 |
| C-H | CC(=O)Nc1cccc(S(=O)(=O)N[CH]C(N)=O)c1 + [H] (hydrogen atom) | 361 |
| N-H | CC(=O)Nc1cccc(S(=O)(=O)NCC([NH])=O)c1 + [H] (hydrogen atom) | 472 |
| C-H | CC(=O)Nc1[c]c(S(=O)(=O)NCC(N)=O)ccc1 + [H] (hydrogen atom) | 462 |

CC#CC(O)C(O)C=O:

| bond | radicals formed | bond dissociation enthalpy (kJ/mol) |
| --- | --- | --- |
| C-C | [CH3] (methyl radical) + [C]#CC(O)C(O)C=O | 530 |
| C-C | [C]#CC + O=CC(O)[CH]O | 494 |
| C-O | CC#C[CH]C(O)C=O + [OH] (hydroxyl radical) | 350 |
| C-C | CC#C[CH]O + O=C[CH]O | 239 |
| C-O | CC#CC(O)[CH]C=O + [OH] (hydroxyl radical) | 379 |
| C-C | CC#CC(O)[CH]O + [CH]=O (formyl radical) | 342 |
| C-H | [CH2]C#CC(O)C(O)C=O + [H] (hydrogen atom) | 383 |
| C-H | CC#C[C](O)C(O)C=O + [H] (hydrogen atom) | 350 |
| O-H | CC#CC([O])C(O)C=O + [H] (hydrogen atom) | 453 |
| C-H | CC#CC(O)[C](O)C=O + [H] (hydrogen atom) | 342 |
| O-H | CC#CC(O)C([O])C=O + [H] (hydrogen atom) | 460 |
| C-H | CC#CC(O)C(O)[C]=O + [H] (hydrogen atom) | 385 |

CC(=O)Nc1cc(N)cc(CN)c1:

| bond | radicals formed | bond dissociation enthalpy (kJ/mol) |
| --- | --- | --- |
| C-C | [CH3] (methyl radical) + NCc1cc(N)cc(N[C]=O)c1 | 366 |
| C-N | C[C]=O (acetyl radical) + [NH]c1cc(N)cc(CN)c1 | 348 |
| C-N | CC([NH])=O + NCc1c[c]cc(N)c1 | 461 |
| C-N | CC(=O)Nc1c[c]cc(CN)c1 + [NH2] (amino radical) | 437 |
| C-C | CC(=O)Nc1c[c]cc(N)c1 + [CH2]N | 400 |
| C-N | [CH2]c1cc(N)cc(NC(C)=O)c1 + [NH2] (amino radical) | 309 |
| C-H | [CH2]C(=O)Nc1cc(N)cc(CN)c1 + [H] (hydrogen atom) | 409 |
| N-H | CC(=O)[N]c1cc(N)cc(CN)c1 + [H] (hydrogen atom) | 401 |
| C-H | CC(=O)Nc1[c]c(N)cc(CN)c1 + [H] (hydrogen atom) | 477 |
| N-H | CC(=O)Nc1cc([NH])cc(CN)c1 + [H] (hydrogen atom) | 383 |
| C-H | CC(=O)Nc1cc(N)[c]c(CN)c1 + [H] (hydrogen atom) | 476 |
| C-H | CC(=O)Nc1cc(N)cc([CH]N)c1 + [H] (hydrogen atom) | 338 |
| N-H | CC(=O)Nc1cc(N)cc(C[NH])c1 + [H] (hydrogen atom) | 420 |
| C-H | CC(=O)Nc1[c]c(CN)cc(N)c1 + [H] (hydrogen atom) | 477 |

CSC(OB(O)O)N(C)c1snc(C)c1F:

| bond | radicals formed | bond dissociation enthalpy (kJ/mol) |
| --- | --- | --- |
| C-S | [CH3] (methyl radical) + Cc1nsc(N(C)C([S])OB(O)O)c1F | 319 |
| C-S | C[S] + Cc1nsc(N(C)[CH]OB(O)O)c1F | 287 |
| B-O | CSC(O[B]O)N(C)c1snc(C)c1F + [OH] (hydroxyl radical) | 618 |
| C-N | CS[CH]OB(O)O + C[N]c1snc(C)c1F | 264 |
| C-N | CSC([N]c1snc(C)c1F)OB(O)O + [CH3] (methyl radical) | 280 |
| C-N | C[N]C(OB(O)O)SC + Cc1ns[c]c1F | 418 |
| C-C | CSC(OB(O)O)N(C)c1sn[c]c1F + [CH3] (methyl radical) | 442 |
| C-F | CSC(OB(O)O)N(C)c1[c]c(C)ns1 + [F] (fluorine atom) | 514 |
| C-H | [CH2]SC(OB(O)O)N(C)c1snc(C)c1F + [H] (hydrogen atom) | 399 |
| C-H | CS[C](OB(O)O)N(C)c1snc(C)c1F + [H] (hydrogen atom) | 374 |
| O-H | CSC(OB([O])O)N(C)c1snc(C)c1F + [H] (hydrogen atom) | 464 |
| C-H | [CH2]N(c1snc(C)c1F)C(OB(O)O)SC + [H] (hydrogen atom) | 394 |
| C-H | [CH2]c1nsc(N(C)C(OB(O)O)SC)c1F + [H] (hydrogen atom) | 385 |